**Conformers (calculated, isolated molecules, atoms numbered as in the SMILES, hydrogens last, ±0.004 eV)**

C#C[C@@H](Br)CCP(C)C

conformer: shape, energy above the lowest (eV)
1: C2-C3-C5-C6 -55°; C3-C5-C6-P7 180°; C5-C6-P7-C8 179°, 0.000
2: C2-C3-C5-C6 174°; C3-C5-C6-P7 -63°; C5-C6-P7-C8 -80°, 0.000
3: C2-C3-C5-C6 63°; C3-C5-C6-P7 178°; C5-C6-P7-C8 176°, 0.002
4: C2-C3-C5-C6 -58°; C3-C5-C6-P7 180°; C5-C6-P7-C8 -77°, 0.004
5: C2-C3-C5-C6 173°; C3-C5-C6-P7 -177°; C5-C6-P7-C8 -78°, 0.009

C#C[C@@H](Br)CCc1ccc(F)cc1

1: C2-C3-C5-C6 176°; C3-C5-C6-C7 -58°; C5-C6-C7-C8 -73°, 0.000
2: C2-C3-C5-C6 62°; C3-C5-C6-C7 59°; C5-C6-C7-C8 74°, 0.010
3: C2-C3-C5-C6 -56°; C3-C5-C6-C7 -180°; C5-C6-C7-C8 89°, 0.039
4: C2-C3-C5-C6 175°; C3-C5-C6-C7 -177°; C5-C6-C7-C8 -84°, 0.052
5: C2-C3-C5-C6 -70°; C3-C5-C6-C7 61°; C5-C6-C7-C8 70°, 0.082

C#C[C@@H](Br)CCc1ccco1

1: C2-C3-C5-C6 175°; C3-C5-C6-C7 -56°; C5-C6-C7-C8 113°, 0.000
2: C2-C3-C5-C6 -58°; C3-C5-C6-C7 177°; C5-C6-C7-C8 114°, 0.046
3: C2-C3-C5-C6 62°; C3-C5-C6-C7 66°; C5-C6-C7-C8 105°, 0.051
4: C2-C3-C5-C6 175°; C3-C5-C6-C7 -174°; C5-C6-C7-C8 -114°, 0.053
5: C2-C3-C5-C6 62°; C3-C5-C6-C7 176°; C5-C6-C7-C8 115°, 0.055